Enthalpies of homolysis of C=C(C)CC=N (calculated, gas phase, 298.15 K, ±0.4 kcal/mol)

bond	radicals formed	enthalpy of homolysis (kcal/mol)
C-C	C=[C]CC=N + methyl radical, [CH3]	100.2
C-C	C=[C]C + [CH2]C=N	88.1
C-C	[CH2]C(=C)C + [CH]=N	76.0
C-H	[CH]=C(C)CC=N + hydrogen atom, [H]	112.1
C-H	[CH2]C(=C)CC=N + hydrogen atom, [H]	88.7
C-H	C=C(C)[CH]C=N + hydrogen atom, [H]	81.5
C-H	C=C(C)C[C]=N + hydrogen atom, [H]	96.3
N-H	C=C(C)CC=[N] + hydrogen atom, [H]	89.6